## Conformers, calculated (isolated molecules, atoms numbered as in the SMILES, hydrogens last, from a machine-learned potential, ±0.004 eV)

### COC(=O)n1nnnc1NC(=O)O

| conformer | shape | ΔE (eV) |
| --- | --- | --- |
| 1 | C1-O2-C3-O4 0°; O2-C3-N5-N6 0°; N8-C9-N10-C11 -1°; C9-N10-C11-O12 -179°; N10-C11-O13-H18 0°; hydrogen bond N10-H···O4 2.10 Å; hydrogen bond O13-H···N8 1.79 Å | 0.000 |
| 2 | C1-O2-C3-O4 0°; O2-C3-N5-N6 180°; N8-C9-N10-C11 -1°; C9-N10-C11-O12 -180°; N10-C11-O13-H18 0°; hydrogen bond O13-H···N8 1.78 Å | 0.125 |
| 3 | C1-O2-C3-O4 0°; O2-C3-N5-N6 0°; N8-C9-N10-C11 1°; C9-N10-C11-O12 -1°; N10-C11-O13-H18 -180°; hydrogen bond N10-H···O4 2.00 Å | 0.182 |
| 4 | C1-O2-C3-O4 0°; O2-C3-N5-N6 0°; N8-C9-N10-C11 0°; C9-N10-C11-O12 -180°; N10-C11-O13-H18 -180°; hydrogen bond N10-H···O4 2.00 Å | 0.184 |
| 5 | C1-O2-C3-O4 -1°; O2-C3-N5-N6 -34°; N8-C9-N10-C11 133°; C9-N10-C11-O12 7°; N10-C11-O13-H18 180° | 0.226 |

18
COC(=O)n1nnnc1NC(=O)O conformer 1, 0.000 eV
C -2.845 2.043 0.698
O -2.226 1.035 -0.129
C -1.009 0.719 0.236
O -0.373 1.167 1.155
N -0.467 -0.267 -0.606
N -1.121 -0.841 -1.677
N -0.311 -1.680 -2.178
N 0.878 -1.712 -1.500
C 0.766 -0.834 -0.531
N 1.704 -0.531 0.392
C 2.986 -1.116 0.493
O 3.726 -0.769 1.365
O 3.280 -2.033 -0.414
H -3.830 2.184 0.273
H -2.265 2.959 0.656
H -2.907 1.690 1.722
H 1.476 0.167 1.084
H 2.540 -2.180 -1.041

18
COC(=O)n1nnnc1NC(=O)O conformer 2, 0.125 eV
C -2.057 2.025 0.927
O -1.079 1.031 0.552
C -0.714 0.232 1.554
O -1.103 0.261 2.676
N 0.244 -0.695 1.078
N 0.779 -1.630 1.938
N 1.600 -2.317 1.259
N 1.657 -1.897 -0.042
C 0.816 -0.896 -0.140
N 0.566 -0.190 -1.267
C 1.169 -0.391 -2.529
O 0.855 0.313 -3.444
O 2.057 -1.365 -2.603
H -2.960 1.534 1.277
H -1.652 2.657 1.711
H -2.245 2.592 0.025
H -0.102 0.560 -1.227
H 2.168 -1.823 -1.742

18
COC(=O)n1nnnc1NC(=O)O conformer 3, 0.182 eV
C 1.286 1.180 3.093
O 0.801 1.570 1.793
C 0.435 0.565 1.034
O 0.461 -0.607 1.317
N -0.019 1.009 -0.215
N -0.068 2.329 -0.598
N -0.524 2.329 -1.784
N -0.798 1.064 -2.248
C -0.479 0.266 -1.266
N -0.552 -1.093 -1.193
C -0.991 -1.912 -2.216
O -1.375 -1.571 -3.294
O -0.912 -3.189 -1.785
H 0.504 0.661 3.638
H 2.152 0.534 2.985
H 1.550 2.108 3.581
H -0.247 -1.512 -0.326
H -1.223 -3.733 -2.516

18
COC(=O)n1nnnc1NC(=O)O conformer 4, 0.184 eV
C 0.556 2.972 1.952
O 0.851 1.573 1.778
C 0.247 1.022 0.753
O -0.502 1.559 -0.025
N 0.575 -0.336 0.639
N 1.417 -1.002 1.497
N 1.469 -2.199 1.075
N 0.697 -2.400 -0.044
C 0.153 -1.240 -0.298
N -0.701 -0.872 -1.296
C -1.225 -1.644 -2.317
O -1.971 -1.180 -3.138
O -0.816 -2.910 -2.273
H 0.879 3.529 1.078
H -0.511 3.110 2.103
H 1.115 3.267 2.830
H -0.993 0.096 -1.294
H -1.238 -3.346 -3.022

### CS[C@H]1CC[C@H](CO)C1=O

| conformer | shape | ΔE (eV) |
| --- | --- | --- |
| 1 | C1-S2-C3-C4 174°; C5-C6-C7-O8 179°; C6-C7-O8-H22 58°; hydrogen bond O8-H···O10 2.12 Å | 0.000 |
| 2 | C1-S2-C3-C4 -180°; C5-C6-C7-O8 -52°; C6-C7-O8-H22 -171° | 0.013 |
| 3 | C1-S2-C3-C4 -75°; C5-C6-C7-O8 176°; C6-C7-O8-H22 54°; hydrogen bond O8-H···O10 2.10 Å | 0.048 |
| 4 | C1-S2-C3-C4 -179°; C5-C6-C7-O8 65°; C6-C7-O8-H22 69° | 0.060 |
| 5 | C1-S2-C3-C4 -73°; C5-C6-C7-O8 -64°; C6-C7-O8-H22 -77° | 0.077 |

### CS[C@H]1CC[C@@H](CO)C1=O

| conformer | shape | ΔE (eV) |
| --- | --- | --- |
| 1 | C1-S2-C3-C4 -180°; C5-C6-C7-O8 -175°; C6-C7-O8-H22 -49°; hydrogen bond O8-H···O10 2.10 Å | 0.000 |
| 2 | C1-S2-C3-C4 180°; C5-C6-C7-O8 -65°; C6-C7-O8-H22 180° | 0.086 |
| 3 | C1-S2-C3-C4 -180°; C5-C6-C7-O8 -67°; C6-C7-O8-H22 69° | 0.100 |
| 4 | C1-S2-C3-C4 -174°; C5-C6-C7-O8 54°; C6-C7-O8-H22 167° | 0.128 |
| 5 | C1-S2-C3-C4 70°; C5-C6-C7-O8 -175°; C6-C7-O8-H22 -54°; hydrogen bond O8-H···O10 2.11 Å | 0.133 |

### CC(C)[C@](C)([C@H]1CCSC1)[C@H](F)C(=O)Nc1ncccc1Br

| conformer | shape | ΔE (eV) |
| --- | --- | --- |
| 1 | C1-C2-C4-C5 -66°; C2-C4-C6-C7 -167°; C2-C4-C11-F12 -170°; C4-C11-C13-O14 -63°; C11-C13-N15-C16 160° | 0.000 |
| 2 | C1-C2-C4-C5 -43°; C2-C4-C6-C7 85°; C2-C4-C11-F12 -158°; C4-C11-C13-O14 -41°; C11-C13-N15-C16 -171° | 0.086 |
| 3 | C1-C2-C4-C5 179°; C2-C4-C6-C7 144°; C2-C4-C11-F12 -46°; C4-C11-C13-O14 -73°; C11-C13-N15-C16 -178° | 0.115 |
| 4 | C1-C2-C4-C5 -74°; C2-C4-C6-C7 167°; C2-C4-C11-F12 -77°; C4-C11-C13-O14 -95°; C11-C13-N15-C16 157° | 0.160 |
| 5 | C1-C2-C4-C5 161°; C2-C4-C6-C7 66°; C2-C4-C11-F12 66°; C4-C11-C13-O14 -9°; C11-C13-N15-C16 17° | 0.177 |

### CC(C)[C@](C)([C@H]1CCSC1)[C@@H](F)C(=O)Nc1ncccc1Br

| conformer | shape | ΔE (eV) |
| --- | --- | --- |
| 1 | C1-C2-C4-C5 -60°; C2-C4-C6-C7 -41°; C2-C4-C11-F12 46°; C4-C11-C13-O14 69°; C11-C13-N15-C16 164° | 0.000 |
| 2 | C1-C2-C4-C5 160°; C2-C4-C6-C7 66°; C2-C4-C11-F12 -63°; C4-C11-C13-O14 74°; C11-C13-N15-C16 175° | 0.024 |
| 3 | C1-C2-C4-C5 51°; C2-C4-C6-C7 150°; C2-C4-C11-F12 177°; C4-C11-C13-O14 79°; C11-C13-N15-C16 177° | 0.081 |
| 4 | C1-C2-C4-C5 73°; C2-C4-C6-C7 162°; C2-C4-C11-F12 172°; C4-C11-C13-O14 65°; C11-C13-N15-C16 168° | 0.083 |
| 5 | C1-C2-C4-C5 -63°; C2-C4-C6-C7 -164°; C2-C4-C11-F12 -71°; C4-C11-C13-O14 74°; C11-C13-N15-C16 178° | 0.103 |

### CN(C)[C@H]1CCC=C1F

| conformer | shape | ΔE (eV) |
| --- | --- | --- |
| 1 | C1-N2-C4-C5 -63° | 0.000 |
| 2 | C1-N2-C4-C5 159° | 0.023 |
| 3 | C1-N2-C4-C5 179° | 0.062 |